# Isomers (calculated, isolated molecules, 298.15 K, machine-learned potential, ±1 kJ/mol)

## C17H23N3O3

isomer: relative enthalpy (kJ/mol)
- C#C[C@]1(COCOC)CC[C@H](C)c2nc(C(N)=O)c(CC)nc21: 0
- C#C[C@]1(COCOC)CC[C@@H](C)c2nc(C(N)=O)c(CC)nc21: 17

## C4H9NOS

- COC/C=N/CS: 0
- COC/C=N\CS: 13